A distorted molecule: computed positions (nm), relaxed positions (nm), forces (kJ/mol/nm, ±9) and work on the way back, half of force times distance (kJ/mol); atoms in the order of the SMILES, hydrogens last

**CC[C@H]1C[C@@H]1/C=C/c1ccncc1**

atom x y z x0 y0 z0 Fx Fy Fz work
C1 -0.3304 0.0026 0.2155 -0.3277 0.0027 0.2152 1532 -252 -87 2.1
C2 -0.3285 -0.1124 0.1187 -0.3311 -0.1161 0.1200 -327 -1912 750 4.4
C3 -0.1908 -0.1568 0.0739 -0.1934 -0.1550 0.0732 -1638 1368 79 3.3
C4 -0.1736 -0.2188 -0.0565 -0.1744 -0.2229 -0.0584 -825 -1665 -1457 5.1
C5 -0.1308 -0.0778 -0.0369 -0.1318 -0.0784 -0.0417 826 921 -880 1.4
C6 0.0135 -0.0437 -0.0387 0.0111 -0.0459 -0.0389 -1481 -1327 748 3.2
C7 0.0622 0.0708 -0.0808 0.0637 0.0675 -0.0869 641 1319 -1584 3.1
C8 0.2043 0.1058 -0.0912 0.2055 0.1040 -0.0852 497 -1580 2031 7.8
C9 0.2419 0.2302 -0.1315 0.2451 0.2294 -0.1317 2375 -158 -190 3.9
C10 0.3798 0.2646 -0.1308 0.3795 0.2645 -0.1298 -229 -2149 1006 0.6
N11 0.4776 0.1819 -0.0846 0.4766 0.1846 -0.0855 -1316 1218 -942 2.7
C12 0.4355 0.0604 -0.0435 0.4385 0.0642 -0.0412 2362 718 666 5.7
C13 0.3083 0.0204 -0.0372 0.3071 0.0199 -0.0391 -2884 -1312 -766 2.8
H14 -0.2829 0.0887 0.1701 -0.2824 0.0894 0.1670 135 271 -27 0.2
H15 -0.4276 0.0310 0.2454 -0.4277 0.0303 0.2481 -1042 140 355 0.5
H16 -0.2707 -0.0258 0.3029 -0.2684 -0.0205 0.3036 -219 246 -2 0.4
H17 -0.3904 -0.0947 0.0334 -0.3923 -0.0923 0.0327 -259 354 -737 0.9
H18 -0.3765 -0.2020 0.1659 -0.3785 -0.2016 0.1687 250 598 -145 -0.3
H19 -0.1256 -0.1856 0.1492 -0.1242 -0.1830 0.1517 1042 -466 1296 1.7
H20 -0.0961 -0.2931 -0.0676 -0.0960 -0.2965 -0.0679 116 -31 27 0.1
H21 -0.2642 -0.2440 -0.1167 -0.2621 -0.2416 -0.1187 856 508 516 1.0
H22 -0.1938 -0.0051 -0.0856 -0.1957 -0.0042 -0.0880 -206 246 136 0.1
H23 0.0736 -0.1221 0.0047 0.0757 -0.1205 0.0063 462 30 1 0.5
H24 -0.0023 0.1452 -0.1303 -0.0030 0.1409 -0.1310 12 -411 493 0.7
H25 0.1722 0.2974 -0.1696 0.1716 0.2995 -0.1689 -1046 1072 -483 1.3
H26 0.4087 0.3596 -0.1646 0.4106 0.3617 -0.1659 508 1066 -346 1.8
H27 0.5179 0.0010 -0.0034 0.5177 -0.0003 -0.0055 -379 -175 -183 0.3
H28 0.2845 -0.0845 -0.0037 0.2856 -0.0793 -0.0022 235 1361 -276 3.5

Sum of the work: 58.9 kJ/mol. Energy above the relaxed shape: 58.6 kJ/mol